Conformers (computed, isolated molecules, atoms numbered as in the SMILES, hydrogens last, machine-learned potential, ±0.004 eV)

CC(C)(C)c1nc(O[C@H]2CCC[C@@H](S(N)(=O)=O)C2)oc1C(F)(F)F:

conformer: shape, energy above the lowest (eV)
1: C1-C2-C5-N6 -176°; N6-C7-O8-C9 0°; C7-O8-C9-C10 160°; C12-C13-S14-N15 64°; C13-S14-N15-H42 -118°; O8 on C9 equatorial; S14 on C13 equatorial, 0.000
2: C1-C2-C5-N6 16°; N6-C7-O8-C9 -3°; C7-O8-C9-C10 159°; C12-C13-S14-N15 64°; C13-S14-N15-H42 -117°; O8 on C9 equatorial; S14 on C13 equatorial, 0.016
3: C1-C2-C5-N6 -102°; N6-C7-O8-C9 2°; C7-O8-C9-C10 79°; C12-C13-S14-N15 63°; C13-S14-N15-H42 -117°; O8 on C9 equatorial; S14 on C13 equatorial, 0.023
4: C1-C2-C5-N6 -12°; N6-C7-O8-C9 2°; C7-O8-C9-C10 79°; C12-C13-S14-N15 63°; C13-S14-N15-H42 118°; O8 on C9 equatorial; S14 on C13 equatorial, 0.023
5: C1-C2-C5-N6 179°; N6-C7-O8-C9 2°; C7-O8-C9-C10 -65°; C12-C13-S14-N15 63°; C13-S14-N15-H42 116°; O8 on C9 equatorial; S14 on C13 equatorial, 0.090

CC(C)(C)c1nc(Oc2ccccc2CO[C@]23C[C@H]2CCO3)no1:

1: C1-C2-C5-N6 -110°; N6-C7-O8-C9 -168°; C7-O8-C9-C10 -81°; C13-C14-C15-O16 114°; C14-C15-O16-C17 169°, 0.000
2: C1-C2-C5-N6 -13°; N6-C7-O8-C9 -175°; C7-O8-C9-C10 -99°; C13-C14-C15-O16 -104°; C14-C15-O16-C17 -155°, 0.027
3: C1-C2-C5-N6 -120°; N6-C7-O8-C9 -179°; C7-O8-C9-C10 -93°; C13-C14-C15-O16 2°; C14-C15-O16-C17 177°, 0.087
4: C1-C2-C5-N6 -132°; N6-C7-O8-C9 -17°; C7-O8-C9-C10 119°; C13-C14-C15-O16 21°; C14-C15-O16-C17 -175°, 0.100

CC(C)(C)c1nc[nH]c1CCc1cccnn1:

1: C1-C2-C5-N6 -174°; N8-C9-C10-C11 -89°; C9-C10-C11-C12 64°; C10-C11-C12-C13 -157°; hydrogen bond N8-H···N17 2.28 Å, 0.000
2: C1-C2-C5-N6 -178°; N8-C9-C10-C11 -87°; C9-C10-C11-C12 67°; C10-C11-C12-C13 -164°; hydrogen bond N8-H···N17 2.24 Å, 0.000
3: C1-C2-C5-N6 -170°; N8-C9-C10-C11 -91°; C9-C10-C11-C12 56°; C10-C11-C12-C13 -139°, 0.005
4: C1-C2-C5-N6 14°; N8-C9-C10-C11 -85°; C9-C10-C11-C12 65°; C10-C11-C12-C13 -162°; hydrogen bond N8-H···N17 2.22 Å, 0.009
5: C1-C2-C5-N6 -177°; N8-C9-C10-C11 11°; C9-C10-C11-C12 -76°; C10-C11-C12-C13 -80°; hydrogen bond N8-H···N17 2.00 Å, 0.040

CC(C)(C)c1nc[nH]c1NCc1nn[nH]n1:

1: C1-C2-C5-N6 -59°; N8-C9-N10-C11 83°; C9-N10-C11-C12 -68°; N10-C11-C12-N13 -15°; hydrogen bond N8-H···N13 2.24 Å, 0.000
2: C1-C2-C5-N6 -126°; N8-C9-N10-C11 70°; C9-N10-C11-C12 -96°; N10-C11-C12-N13 49°; hydrogen bond N8-H···N13 2.11 Å, 0.004
3: C1-C2-C5-N6 179°; N8-C9-N10-C11 75°; C9-N10-C11-C12 -95°; N10-C11-C12-N13 -145°; hydrogen bond N8-H···N16 2.18 Å, 0.041

CC(C)(C)c1ncc(/C=C/CO)s1:

1: C1-C2-C5-N6 -66°; C7-C8-C9-C10 179°; C9-C10-C11-O12 -121°; C10-C11-O12-H28 55°, 0.000
2: C1-C2-C5-N6 0°; C7-C8-C9-C10 180°; C9-C10-C11-O12 0°; C10-C11-O12-H28 -179°, 0.045
3: C1-C2-C5-N6 167°; C7-C8-C9-C10 179°; C9-C10-C11-O12 -124°; C10-C11-O12-H28 -169°, 0.055
4: C1-C2-C5-N6 -119°; C7-C8-C9-C10 177°; C9-C10-C11-O12 111°; C10-C11-O12-H28 59°, 0.078
5: C1-C2-C5-N6 120°; C7-C8-C9-C10 -1°; C9-C10-C11-O12 -121°; C10-C11-O12-H28 56°, 0.097

CC(C)(C)c1ncc(/C=C\CO)s1:

1: C1-C2-C5-N6 66°; C7-C8-C9-C10 -177°; C9-C10-C11-O12 -93°; C10-C11-O12-H28 55°, 0.000
2: C1-C2-C5-N6 -126°; C7-C8-C9-C10 -34°; C9-C10-C11-O12 -141°; C10-C11-O12-H28 62°, 0.023
3: C1-C2-C5-N6 50°; C7-C8-C9-C10 32°; C9-C10-C11-O12 -99°; C10-C11-O12-H28 43°, 0.041
4: C1-C2-C5-N6 -129°; C7-C8-C9-C10 -27°; C9-C10-C11-O12 -154°; C10-C11-O12-H28 -180°, 0.046
5: C1-C2-C5-N6 -5°; C7-C8-C9-C10 -31°; C9-C10-C11-O12 -145°; C10-C11-O12-H28 -70°, 0.073